Calculated conformers (isolated molecules, atoms numbered as in the SMILES, hydrogens last, from a machine-learned potential, ±0.004 eV)

NC(=O)CC(=O)CC=O

conformer: shape, relative energy (eV)
- 1: H10-N1-C2-O3 -166°; N1-C2-C4-C5 -47°; C2-C4-C5-O6 46°; C4-C5-C7-C8 -65°; C5-C7-C8-O9 -1°; hydrogen bond N1-H···O6 2.06 Å, 0.000
- 2: H10-N1-C2-O3 -5°; N1-C2-C4-C5 -114°; C2-C4-C5-O6 107°; C4-C5-C7-C8 -70°; C5-C7-C8-O9 3°, 0.001
- 3: H10-N1-C2-O3 -179°; N1-C2-C4-C5 133°; C2-C4-C5-O6 -133°; C4-C5-C7-C8 44°; C5-C7-C8-O9 26°, 0.005
- 4: H10-N1-C2-O3 163°; N1-C2-C4-C5 150°; C2-C4-C5-O6 152°; C4-C5-C7-C8 -49°; C5-C7-C8-O9 6°, 0.006
- 5: H10-N1-C2-O3 6°; N1-C2-C4-C5 -171°; C2-C4-C5-O6 138°; C4-C5-C7-C8 -39°; C5-C7-C8-O9 -16°, 0.024

N#C/C=C(/c1ccc([N+](=O)[O-])cc1)C1CC1

- 1: C3-C4-C5-C6 80°; C7-C8-N9-O10 -179°; C3-C4-C14-C15 149°, 0.000
- 2: C3-C4-C5-C6 -30°; C7-C8-N9-O10 -1°; C3-C4-C14-C15 55°, 0.027
- 3: C3-C4-C5-C6 147°; C7-C8-N9-O10 179°; C3-C4-C14-C15 -21°, 0.037
- 4: C3-C4-C5-C6 -43°; C7-C8-N9-O10 -179°; C3-C4-C14-C15 -40°, 0.051

N#C/C=C(\c1ccc([N+](=O)[O-])cc1)C1CC1

- 1: C3-C4-C5-C6 -99°; C7-C8-N9-O10 -2°; C3-C4-C14-C15 147°, 0.000
- 2: C3-C4-C5-C6 131°; C7-C8-N9-O10 1°; C3-C4-C14-C15 92°, 0.041
- 3: C3-C4-C5-C6 137°; C7-C8-N9-O10 178°; C3-C4-C14-C15 31°, 0.041

C=C(CO/C=C\C(C)(C)C)c1ccc(F)cc1

- 1: C1-C2-C3-O4 130°; C2-C3-O4-C5 -65°; C3-O4-C5-C6 151°; C5-C6-C7-C8 127°; C1-C2-C11-C12 144°, 0.000
- 2: C1-C2-C3-O4 130°; C2-C3-O4-C5 -66°; C3-O4-C5-C6 158°; C5-C6-C7-C8 -130°; C1-C2-C11-C12 -35°, 0.008
- 3: C1-C2-C3-O4 1°; C2-C3-O4-C5 178°; C3-O4-C5-C6 170°; C5-C6-C7-C8 -180°; C1-C2-C11-C12 140°, 0.046
- 4: C1-C2-C3-O4 128°; C2-C3-O4-C5 171°; C3-O4-C5-C6 -163°; C5-C6-C7-C8 -121°; C1-C2-C11-C12 147°, 0.057